## Conformers of C=C[C@H](F)O/C=C\c1ccc(F)cc1, calculated (isolated molecules, atoms numbered as in the SMILES, hydrogens last, from a machine-learned potential, ±0.004 eV)

conformer: shape | energy above the lowest (eV)
1: C1-C2-C3-F4 -116°; C2-C3-O5-C6 -172°; C3-O5-C6-C7 178°; C6-C7-C8-C9 180° | 0.000
2: C1-C2-C3-F4 134°; C2-C3-O5-C6 -165°; C3-O5-C6-C7 -179°; C6-C7-C8-C9 -170° | 0.007
3: C1-C2-C3-F4 -5°; C2-C3-O5-C6 -170°; C3-O5-C6-C7 179°; C6-C7-C8-C9 -179° | 0.009